## Bonds broken and formed (computed, isolated molecules, 298.15 K, bond dissociation enthalpies in kJ/mol, ±2 kJ/mol)

C=C=CCc1ccc(C(F)(F)F)cc1 + bromine, BrBr → C=C=CCBr + FC(F)(F)c1ccc(Br)cc1
Broken: C-C in C=C=CCc1ccc(C(F)(F)F)cc1 378, Br-Br in bromine, BrBr 192
Formed: C-Br in C=C=CCBr 242, C-Br in FC(F)(F)c1ccc(Br)cc1 342
ΔH = 570 - 584 = -14 kJ/mol

COC(=O)CC(C)(C)F + hydrogen fluoride, F → fluoromethane, CF + CC(C)(F)CC(=O)O
Broken: C-O in COC(=O)CC(C)(C)F 369, F-H in hydrogen fluoride, F 570
Formed: C-F in fluoromethane, CF 461, O-H in CC(C)(F)CC(=O)O 461
ΔH = 939 - 922 = 17 kJ/mol